A distorted molecule, calculated positions (Å), displacements from the relaxed shape (Å), forces (eV/Å, ±0.009) and work on the way back, half of force times distance (eV). Atoms in the order of the SMILES, hydrogens last

## O=C=C(CCCO)C(F)F

O1: at (1.861, 1.000, 2.167); moved by (0.037, -0.021, -0.012); force (-0.316, -0.255, -0.331); work (0.001)
C2: at (1.174, 0.260, 1.584); moved by (0.007, 0.003, -0.022); force (1.283, 1.549, 1.303); work (0.008)
C3: at (0.423, -0.595, 0.984); moved by (0.006, 0.021, 0.021); force (-2.102, -0.802, -1.487); work (0.030)
C4: at (-1.037, -0.268, 0.498); moved by (-0.050, -0.002, -0.024); force (2.233, 0.362, 0.934); work (0.067)
C5: at (-1.082, 0.201, -0.948); moved by (0.008, 0.035, -0.007); force (-0.160, -2.511, 0.279); work (0.046)
C6: at (-0.144, 1.277, -1.262); moved by (0.005, -0.026, 0.012); force (0.094, 1.669, -2.186); work (0.035)
O7: at (-0.348, 2.286, -0.330); moved by (-0.002, -0.041, -0.027); force (0.682, 2.134, 1.026); work (0.058)
C8: at (1.028, -1.883, 0.657); moved by (0.011, 0.052, 0.000); force (0.629, -1.728, 0.489); work (0.041)
F9: at (0.236, -2.937, 1.107); moved by (0.014, 0.005, -0.011); force (0.223, 0.649, -0.069); work (-0.004)
F10: at (1.114, -2.112, -0.689); moved by (0.013, 0.021, 0.006); force (0.092, 0.327, 0.117); work (-0.004)
H11: at (-1.361, 0.508, 1.174); moved by (0.002, -0.027, 0.019); force (-0.408, 0.260, 0.006); work (0.004)
H12: at (-1.593, -1.156, 0.712); moved by (0.025, -0.019, 0.014); force (-0.520, -0.433, -0.215); work (0.004)
H13: at (-2.103, 0.458, -1.130); moved by (0.015, -0.021, 0.004); force (-0.634, 0.497, -0.395); work (0.011)
H14: at (-0.844, -0.665, -1.587); moved by (0.022, 0.005, 0.016); force (-0.146, 0.310, 0.074); work (0.000)
H15: at (-0.381, 1.687, -2.291); moved by (-0.024, 0.009, -0.012); force (0.273, -0.581, 0.784); work (0.011)
H16: at (0.895, 0.985, -1.283); moved by (0.011, 0.036, -0.036); force (0.326, -0.497, 0.104); work (0.009)
H17: at (0.259, 3.051, -0.479); moved by (0.009, 0.000, 0.018); force (-0.840, -1.230, 0.079); work (0.003)
H18: at (2.032, -2.053, 1.118); moved by (0.019, 0.020, 0.044); force (-0.709, 0.280, -0.514); work (0.015)

Sum of the work: 0.335 eV. Energy above the relaxed shape: 0.337 eV